**Electron affinities of radicals (calculated, gas phase, 298.15 K, machine-learned potential, ±0.5 kcal/mol)**

radical	anion	electron affinity (kcal/mol)
O=CC(O)(O)C[CH]C(=O)O	O=CC(O)(O)C[CH-]C(=O)O	59.2
[O]C(=O)CCC(O)(O)C=O	O=CC(O)(O)CCC(=O)[O-]	97.8